**Computed enthalpies of homolysis (isolated molecules, 298.15 K, some bonds left out, ±1.9 kJ/mol)**

C1CC2OCSC2C1:

bond,radicals formed,enthalpy of homolysis (kJ/mol)
C-H,[CH]1OC2CCCC2S1 + hydrogen atom ([H]),383.7
C-H,C1C[C]2SCOC2C1 + hydrogen atom ([H]),391.8
C-H,C1C[C]2OCSC2C1 + hydrogen atom ([H]),400.8
C-H,[CH]1CCC2OCSC12 + hydrogen atom ([H]),407.6
C-H,[CH]1CCC2SCOC12 + hydrogen atom ([H]),411.0
C-H,[CH]1CC2OCSC2C1 + hydrogen atom ([H]),412.4

C1CC2OCSCC2N1:

bond,radicals formed,enthalpy of homolysis (kJ/mol)
C-H,C1CC2OCSC[C]2N1 + hydrogen atom ([H]),370.4
C-H,[CH]1OC2CCNC2CS1 + hydrogen atom ([H]),388.8
C-H,[CH]1CC2OCSCC2N1 + hydrogen atom ([H]),389.8
C-H,[CH]1SCOC2CCNC12 + hydrogen atom ([H]),392.5
N-H,C1CC2OCSCC2[N]1 + hydrogen atom ([H]),393.0
C-H,C1C[C]2OCSCC2N1 + hydrogen atom ([H]),409.0
C-H,[CH]1CNC2CSCOC12 + hydrogen atom ([H]),415.9

C1CC2OCSCC2O1:

bond,radicals formed,enthalpy of homolysis (kJ/mol)
C-H,C1CC2OCSC[C]2O1 + hydrogen atom ([H]),377.8
C-H,[CH]1SCOC2CCOC12 + hydrogen atom ([H]),390.4
C-H,[CH]1OC2CCOC2CS1 + hydrogen atom ([H]),393.4
C-H,[CH]1CC2OCSCC2O1 + hydrogen atom ([H]),397.7
C-H,C1C[C]2OCSCC2O1 + hydrogen atom ([H]),405.2
C-H,[CH]1COC2CSCOC12 + hydrogen atom ([H]),420.8

C1CC2SC2CCS1:

bond,radicals formed,enthalpy of homolysis (kJ/mol)
C-H,[CH]1CSCCC2SC12 + hydrogen atom ([H]),392.8
C-H,[CH]1CC2SC2CCS1 + hydrogen atom ([H]),393.7
C-H,C1C[C]2SC2CCS1 + hydrogen atom ([H]),403.8

C1CC2SC2CO1:

bond,radicals formed,enthalpy of homolysis (kJ/mol)
C-H,[CH]1CC2SC2CO1 + hydrogen atom ([H]),400.3
C-H,C1CC2S[C]2CO1 + hydrogen atom ([H]),415.6
C-H,C1C[C]2SC2CO1 + hydrogen atom ([H]),416.5

C1CC2SCC12:

bond,radicals formed,enthalpy of homolysis (kJ/mol)
C-H,[CH]1SC2CCC12 + hydrogen atom ([H]),390.1
C-H,[CH]1CC2CSC12 + hydrogen atom ([H]),409.1
C-H,[CH]1CC2SCC12 + hydrogen atom ([H]),417.3
C-H,C1CC2CS[C]12 + hydrogen atom ([H]),419.2
C-H,C1CC2SC[C]12 + hydrogen atom ([H]),425.6

C1CC2SCC2N1:

bond,radicals formed,enthalpy of homolysis (kJ/mol)
C-H,[CH]1SC2CCNC12 + hydrogen atom ([H]),389.7
C-H,[CH]1CC2SCC2N1 + hydrogen atom ([H]),390.1
N-H,C1CC2SCC2[N]1 + hydrogen atom ([H]),394.0
C-H,C1CC2SC[C]2N1 + hydrogen atom ([H]),400.6
C-H,[CH]1CNC2CSC12 + hydrogen atom ([H]),408.8
C-H,C1C[C]2SCC2N1 + hydrogen atom ([H]),411.4